# Electron affinities of radicals (calculated, gas phase, 298.15 K, ±0.5 kcal/mol)

| radical | anion | electron affinity (kcal/mol) |
| --- | --- | --- |
| C[N]c1cnsc1C | C[N-]c1cnsc1C | 34.9 |